Computed positions (Å), displacements from the relaxed shape (Å), forces (eV/Å, ±0.009) and work on the way back, half of force times distance (eV), a distorted molecule. Atoms in the order of the SMILES, hydrogens last

# CCC(=O)O/N=C\C(F)F

atom x y z dx dy dz Fx Fy Fz work
C1 1.331 0.897 -2.692 -0.005 -0.033 0.021 -0.577 1.994 -0.611 0.038
C2 0.938 0.707 -1.244 -0.033 0.005 0.013 1.523 -0.099 -0.620 0.029
C3 -0.208 -0.191 -1.153 0.012 0.015 -0.019 -1.605 -1.269 1.578 0.034
O4 -0.827 -0.713 -2.020 -0.003 -0.014 0.016 0.139 0.111 -0.608 0.006
O5 -0.688 -0.534 0.153 -0.012 -0.026 0.014 0.927 0.747 -0.760 0.021
N6 0.074 0.086 1.166 0.008 -0.009 0.002 -0.736 -0.595 0.488 0.000
C7 -0.390 -0.256 2.314 0.002 -0.036 0.005 1.172 0.850 -0.261 0.015
C8 -1.555 -1.131 2.598 0.007 -0.019 -0.008 0.493 -0.137 -0.045 -0.003
F9 -2.429 -0.432 3.306 0.035 -0.032 -0.021 -1.084 0.918 0.615 0.040
F10 -1.159 -2.136 3.397 -0.030 -0.007 0.006 0.388 -0.696 0.191 0.003
H11 0.523 1.398 -3.282 0.015 0.015 -0.027 0.515 -0.611 0.484 0.007
H12 1.606 -0.002 -3.185 0.030 0.006 0.021 0.021 -0.887 -0.278 0.005
H13 2.187 1.573 -2.771 -0.011 -0.015 0.009 -0.023 -0.097 0.200 -0.002
H14 1.800 0.279 -0.723 0.006 0.018 -0.027 -0.315 -0.135 0.183 0.005
H15 0.754 1.628 -0.728 0.013 -0.007 0.016 -0.286 0.489 0.181 0.002
H16 0.150 0.187 3.156 0.021 -0.021 0.001 -0.299 -0.246 -0.186 0.001
H17 -2.030 -1.520 1.727 0.020 0.002 -0.003 -0.253 -0.337 -0.551 0.002

Sum of the work: 0.202 eV. Energy above the relaxed shape: 0.201 eV